**Computed reaction thermochemistry (gas phase, 298.15 K, from a machine-learned potential, ±0.8 kcal/mol)**

reaction: type; heat of reaction (kcal/mol); ΔG (kcal/mol)
OCC1CC(c2ccccc2)CO1 + C = CC1CC(c2ccccc2)CO1 + CO: exchange of groups with methane; 6.8; 4.6
OCC1CC(c2ccccc2)CO1 + ClCl = OCC1CC(c2ccc(Cl)cc2)CO1 + Cl: chlorination of the aromatic ring; -29.4; -29.0
CS(=O)(=O)c1csc([N+](=O)[O-])n1 + O[N+](=O)[O-] = CS(=O)(=O)c1nc([N+](=O)[O-])sc1[N+](=O)[O-] + O: nitration of the aromatic ring with nitric acid; -13.9; -12.2
CS(=O)(=O)c1csc([N+](=O)[O-])n1 + ClCl = O=[N+]([O-])c1nc(S(=O)(=O)CCl)cs1 + Cl: chlorination of a saturated carbon; -22.7; -21.9
CC(=O)NC1C=C([SiH3])C1 + O = CC(=O)O + NC1C=C([SiH3])C1: hydrolysis of the C(=O)-N bond; 4.8; 3.9
CC(=O)NC1C=C([SiH3])C1 + Cl = CC(=O)NC1CC([SiH3])(Cl)C1: addition of hydrogen chloride to the C=C bond; -17.8; -6.4
Fc1ccc(CN=Cc2ccco2)cc1 + ClCl = Fc1ccc(CN=Cc2cc(Cl)co2)cc1 + Cl: chlorination of the aromatic ring; -25.8; -25.1
Fc1ccc(CN=Cc2ccco2)cc1 + C = C=NCc1ccc(F)cc1 + Cc1ccco1: exchange of groups with methane; 8.5; 5.6